## Conformers, calculated (gas phase, atoms numbered as in the SMILES, hydrogens last, from a machine-learned potential, ±0.4 kJ/mol)

### CP(C)[C@@H]1O[C@@H]1P(C)C

conformer: shape | ΔE (kJ/mol)
1: C1-P2-C4-O5 -93°; O5-C6-P7-C8 -2° | 0.0
2: C1-P2-C4-O5 174°; O5-C6-P7-C8 86° | 1.9
3: C1-P2-C4-O5 22°; O5-C6-P7-C8 78° | 12.3
4: C1-P2-C4-O5 175°; O5-C6-P7-C8 172° | 16.5

### CP(C)[C@@H]1O[C@H]1P(C)C

1: C1-P2-C4-O5 38°; O5-C6-P7-C8 38° | 0.0
2: C1-P2-C4-O5 175°; O5-C6-P7-C8 175° | 5.3
3: C1-P2-C4-O5 56°; O5-C6-P7-C8 -63° | 7.3
4: C1-P2-C4-O5 156°; O5-C6-P7-C8 -87° | 10.6